Geometry and vibrations (computed, gas phase, Å, at the energy minimum):

NS(=O)(=O)C1(C=O)CCC1, C5H9NO3S

Vibrational wavenumbers, cm⁻¹: 46, 73, 114, 160, 201, 213, 264, 292, 334, 359, 392, 445, 516, 580, 614, 638, 734, 796, 858, 890, 906, 928, 953, 983, 1069, 1084, 1102, 1146, 1201, 1204, 1222, 1268, 1281, 1290, 1301, 1396, 1417, 1471, 1486, 1508, 1592, 1770, 2978, 3079, 3089, 3093, 3138, 3151, 3165, 3541, 3655
Zero-point energy: 388.7 kJ/mol
Entropy at 298.15 K (vibrations below 60 cm^-1 counted as 60): 419.6 J/(mol K)
Rotational constants (GHz): 1.775, 1.078, 0.895

19
NS(=O)(=O)C1(C=O)CCC1 C5H9NO3S
H -1.206 0.793 1.952
S -0.449 -1.549 0.473
C -0.998 1.061 0.904
H 1.332 2.366 -0.549
H -0.472 1.164 -1.739
O -0.631 -1.720 1.881
H 2.461 1.207 -1.278
N -1.928 -1.671 -0.233
C 1.540 1.312 -0.714
H 2.062 -0.392 0.584
H 0.565 -0.291 -1.860
O -1.474 2.043 0.393
H -2.632 -1.949 0.434
C -0.025 0.148 0.190
H -1.909 -2.255 -1.056
H 1.561 1.021 1.542
C 0.296 0.570 -1.254
C 1.439 0.499 0.596
O 0.468 -2.357 -0.266

CCO[C@@H]1CCN[C@@H](C(=O)Nc2ncns2)C1, C10H16N4O2S

Vibrational wavenumbers, cm⁻¹: 29, 33, 38, 60, 80, 114, 117, 152, 182, 207, 254, 259, 295, 313, 337, 361, 411, 440, 462, 479, 527, 564, 599, 649, 662, 675, 706, 720, 772, 799, 823, 836, 864, 881, 893, 912, 929, 936, 947, 986, 1018, 1053, 1088, 1099, 1121, 1138, 1154, 1176, 1189, 1191, 1200, 1223, 1265, 1276, 1292, 1303, 1310, 1311, 1355, 1364, 1378, 1382, 1393, 1397, 1410, 1444, 1456, 1472, 1488, 1493, 1494, 1499, 1503, 1508, 1534, 1578, 1747, 2994, 3001, 3025, 3034, 3035, 3044, 3050, 3061, 3096, 3113, 3117, 3131, 3135, 3227, 3456, 3563
Zero-point energy: 715.9 kJ/mol
Entropy at 298.15 K (vibrations below 60 cm^-1 counted as 60): 540.3 J/(mol K)
Rotational constants (GHz): 0.991, 0.183, 0.167

33
CCO[C@@H]1CCN[C@@H](C(=O)Nc2ncns2)C1 C10H16N4O2S
H -2.338 0.131 -1.583
C 0.229 0.029 1.380
H -0.862 -3.273 -0.365
H 4.759 -1.344 0.003
C -3.033 2.076 -1.610
H 2.887 0.770 1.167
C 3.267 -0.253 1.092
C 0.375 -2.469 1.221
H 1.498 -1.236 2.587
C -1.204 1.245 -0.294
N -4.212 4.144 -2.025
H -0.404 -2.622 1.973
C -0.265 -2.386 -0.162
N -2.210 1.057 -1.197
C 4.388 -0.325 0.084
O -0.991 2.330 0.213
H -0.575 -0.004 2.122
H 0.513 -2.328 -0.924
H -5.438 3.146 -3.367
H 0.775 0.956 1.544
N -1.124 -1.207 -0.316
H 3.617 -0.551 2.087
C -4.612 3.081 -2.675
S -2.939 3.702 -1.062
C 1.133 -1.192 1.555
H 5.209 0.323 0.386
C -0.369 0.010 -0.020
O 2.244 -1.138 0.672
H 0.457 0.045 -0.739
H 1.060 -3.315 1.273
H 4.038 -0.006 -0.896
H -1.882 -1.281 0.358
N -3.989 1.883 -2.483